# Conformers of N#CCS(=O)(=O)NCCc1ccccc1, computed (isolated molecules, atoms numbered as in the SMILES, hydrogens last, ±0.4 kJ/mol)

conformer: shape, relative energy (kJ/mol)
1: C2-C3-S4-O5 173°; C3-S4-N7-C8 100°; S4-N7-C8-C9 -116°; N7-C8-C9-C10 61°; C8-C9-C10-C11 -111°, 0.00
2: C2-C3-S4-O5 -169°; C3-S4-N7-C8 103°; S4-N7-C8-C9 83°; N7-C8-C9-C10 56°; C8-C9-C10-C11 80°, 4.48
3: C2-C3-S4-O5 63°; C3-S4-N7-C8 86°; S4-N7-C8-C9 135°; N7-C8-C9-C10 59°; C8-C9-C10-C11 78°, 7.74
4: C2-C3-S4-O5 -166°; C3-S4-N7-C8 103°; S4-N7-C8-C9 -168°; N7-C8-C9-C10 -58°; C8-C9-C10-C11 -74°, 7.88